## Reaction thermochemistry, computed (gas phase, 298.15 K, ±0.03 eV)

reaction	type	heat of reaction (eV)	Gibbs energy of reaction (eV)
C=Cc1cnc(NC(C)=O)cn1 + hydrogen chloride, Cl -> CC(=O)Nc1cnc(CCCl)cn1	addition of hydrogen chloride to the C=C bond	-0.572	-0.107
C=Cc1cnc(NC(C)=O)cn1 + hydrogen bromide, Br -> CC(=O)Nc1cnc(C(C)Br)cn1	addition of hydrogen bromide to the C=C bond	-0.680	-0.209
C=Cc1cnc(NC(C)=O)cn1 + hydrogen bromide, Br -> CC(=O)Nc1cnc(CCBr)cn1	addition of hydrogen bromide to the C=C bond	-0.669	-0.194
C=Cc1cnc(NC(C)=O)cn1 + methane, C -> C=Cc1cnc(NC=O)cn1 + ethane, CC	exchange of groups with methane	0.392	0.385
C=Cc1cnc(NC(C)=O)cn1 + chlorine, ClCl -> C=Cc1cnc(NC(C)=O)c(Cl)n1 + hydrogen chloride, Cl	chlorination of the aromatic ring	-1.210	-1.152
C=Cc1cnc(NC(C)=O)cn1 + water, O -> CC(=O)Nc1cnc(CCO)cn1	addition of water to the C=C bond	-0.372	0.128
C=Cc1cnc(NC(C)=O)cn1 + water, O -> C=Cc1cnc(N)cn1 + acetic acid, CC(=O)O	hydrolysis of the C(=O)-N bond	0.030	-0.025